# Proton affinities (computed, isolated molecules, 298.15 K, from a machine-learned potential, ±2 kJ/mol)

## COCC(=O)c1cccc(C(C)(C)C)c1

{"ion_formed": "COCC(=[OH+])c1cccc(C(C)(C)C)c1", "atom": "O", "proton_affinity_kj_per_mol": 906.5}

## COC(=O)c1cscc1C(F)(F)F

{"ion_formed": "COC(=[OH+])c1cscc1C(F)(F)F", "atom": "O", "proton_affinity_kj_per_mol": 845.0}
{"ion_formed": "C[OH+]C(=O)c1cscc1C(F)(F)F", "atom": "O", "proton_affinity_kj_per_mol": 759.1}

## O=Cc1cccc(C(=O)OCF)c1

{"ion_formed": "O=C(OCF)c1cccc(C=[OH+])c1", "atom": "O", "proton_affinity_kj_per_mol": 819.4}
{"ion_formed": "O=Cc1cccc(C(=[OH+])OCF)c1", "atom": "O", "proton_affinity_kj_per_mol": 806.3}

## CC(=O)Nc1cc(OC2c3c(Cl)ncnc3COC2CN)ccn1

{"ion_formed": "CC(=O)Nc1cc(OC2c3c(Cl)ncnc3COC2C[NH3+])ccn1", "atom": "N", "proton_affinity_kj_per_mol": 976.4}
{"ion_formed": "CC(=O)Nc1cc(OC2c3c(Cl)nc[nH+]c3COC2CN)ccn1", "atom": "N", "proton_affinity_kj_per_mol": 928.0}

## ONC1CCCN1

{"ion_formed": "ONC1CCC[NH2+]1", "atom": "N", "proton_affinity_kj_per_mol": 952.9}
{"ion_formed": "O[NH2+]C1CCCN1", "atom": "N", "proton_affinity_kj_per_mol": 926.0}